Bond dissociation enthalpy by substituent, computed (gas phase, 298.15 K, from a machine-learned potential, ±0.6 kcal/mol):

substituent,molecule,product,bond dissociation enthalpy (kcal/mol)
mercapto,O=S(=O)(NCS)c1cccc(-c2ccccc2)c1,O=S(=O)(NCS)c1[c]c(-c2ccccc2)ccc1 + [H],113.9
amino,NCNS(=O)(=O)c1cccc(-c2ccccc2)c1,NCNS(=O)(=O)c1[c]c(-c2ccccc2)ccc1 + [H],113.9
H,CNS(=O)(=O)c1cccc(-c2ccccc2)c1,CNS(=O)(=O)c1[c]c(-c2ccccc2)ccc1 + [H],113.9
methyl,CCNS(=O)(=O)c1cccc(-c2ccccc2)c1,CCNS(=O)(=O)c1[c]c(-c2ccccc2)ccc1 + [H],113.9
bromo,O=S(=O)(NCBr)c1cccc(-c2ccccc2)c1,O=S(=O)(NCBr)c1[c]c(-c2ccccc2)ccc1 + [H],113.9
hydroxy,O=S(=O)(NCO)c1cccc(-c2ccccc2)c1,O=S(=O)(NCO)c1[c]c(-c2ccccc2)ccc1 + [H],114.2
fluoro,O=S(=O)(NCF)c1cccc(-c2ccccc2)c1,O=S(=O)(NCF)c1[c]c(-c2ccccc2)ccc1 + [H],114.3
chloro,O=S(=O)(NCCl)c1cccc(-c2ccccc2)c1,O=S(=O)(NCCl)c1[c]c(-c2ccccc2)ccc1 + [H],114.4

substituent,molecule,product,bond dissociation enthalpy (kcal/mol)
carbamoyl,NC(=O)COC(=O)C(N)F,[NH]C(F)C(=O)OCC(N)=O + [H],105.2
dimethylamino,CN(C)COC(=O)C(N)F,CN(C)COC(=O)C([NH])F + [H],105.4
methoxycarbonyl,COC(=O)COC(=O)C(N)F,COC(=O)COC(=O)C([NH])F + [H],105.7
ethyl,CCCOC(=O)C(N)F,CCCOC(=O)C([NH])F + [H],105.8
vinyl,C=CCOC(=O)C(N)F,C=CCOC(=O)C([NH])F + [H],105.8
methyl,CCOC(=O)C(N)F,CCOC(=O)C([NH])F + [H],105.9
isopropyl,CC(C)COC(=O)C(N)F,CC(C)COC(=O)C([NH])F + [H],105.9
methoxy,COCOC(=O)C(N)F,COCOC(=O)C([NH])F + [H],106.1
acetyl,CC(=O)COC(=O)C(N)F,CC(=O)COC(=O)C([NH])F + [H],106.2
fluoro,NC(F)C(=O)OCF,[NH]C(F)C(=O)OCF + [H],106.3
bromo,NC(F)C(=O)OCBr,[NH]C(F)C(=O)OCBr + [H],106.4
hydroxy,NC(F)C(=O)OCO,[NH]C(F)C(=O)OCO + [H],106.4
amino,NCOC(=O)C(N)F,[NH]C(F)C(=O)OCN + [H],106.4
nitro,NC(F)C(=O)OC[N+](=O)[O-],[NH]C(F)C(=O)OC[N+](=O)[O-] + [H],106.4
methylthio,CSCOC(=O)C(N)F,CSCOC(=O)C([NH])F + [H],106.5
acetamido,CC(=O)NCOC(=O)C(N)F,CC(=O)NCOC(=O)C([NH])F + [H],106.5
hydroxymethyl,NC(F)C(=O)OCCO,[NH]C(F)C(=O)OCCO + [H],106.6
methylsulfonyl,CS(=O)(=O)COC(=O)C(N)F,CS(=O)(=O)COC(=O)C([NH])F + [H],106.9
formyl,NC(F)C(=O)OCC=O,[NH]C(F)C(=O)OCC=O + [H],107.1
acetoxy,CC(=O)OCOC(=O)C(N)F,CC(=O)OCOC(=O)C([NH])F + [H],107.5